Calculated isomers (gas phase, 298.15 K, ±1.3 kJ/mol)

C11H14N4O2S2

isomer: ΔH relative to the lowest isomer listed (kJ/mol)
O=C[C@H]1CS[C@H]2CN(C(=O)c3c[nH]c(S)n3)CN[C@H]12: 14
O=C[C@H]1CS[C@@H]2CN(C(=O)c3c[nH]c(S)n3)CN[C@@H]12: 14
O=C[C@H]1CS[C@H]2CN(C(=O)c3c[nH]c(S)n3)CN[C@@H]12: 2
O=C[C@H]1CS[C@@H]2CN(C(=O)c3c[nH]c(S)n3)CN[C@H]12: 0

C14H24N2O6

CC[C@](O)(C/C=C/[C@@]12N[C@@H]1O[C@@H](NO)O2)[C@H]1C[C@@H](CO)[C@@H]1O: 3
CC[C@](O)(C/C=C/[C@@]12N[C@@H]1O[C@H](NO)O2)[C@@H]1C[C@H](CO)[C@H]1O: 0

C8H14O2Si

COC(=O)[C@H]1C=CCC[C@H]1[SiH3]: 3
COC(=O)[C@H]1C=CCC[C@@H]1[SiH3]: 0

C4H12N2Si

CN(/C=C\N)C[SiH3]: 115
CN(C)CC(=N)[SiH3]: 108
CN(C)/C=N/C[SiH3]: 83
CN(/C=C/[SiH3])CN: 82
C/N=C(/CN)C[SiH3]: 62
C[Si](C)(C)/C=N/N: 0